A distorted molecule: computed positions (Å) and forces (kcal/mol/Å, ±0.2); atoms in the order of the SMILES, hydrogens last

## NC(=O)C[C@H](C(=O)O)C(F)(F)F

Energy above the relaxed shape: 23.4 kcal/mol

18
positions, forces
N 0.482 -2.729 1.083 -103.2 -83.0 -73.6
C -0.271 -1.756 0.430 71.4 42.8 51.9
O -1.192 -1.882 -0.324 -5.5 -15.6 -0.9
C 0.305 -0.318 0.881 -41.7 -19.4 -30.2
C -0.356 0.717 -0.024 -15.2 -15.0 -30.6
C -0.006 0.506 -1.529 70.3 -42.7 8.2
O 1.042 -0.012 -1.962 -48.2 27.9 33.9
O -0.950 0.898 -2.327 -3.1 7.5 -71.0
C -0.012 2.094 0.376 -16.0 9.3 25.9
F -0.372 2.299 1.648 -26.7 1.5 16.4
F -0.553 3.024 -0.372 -31.4 15.7 -18.1
F 1.232 2.365 0.383 88.4 0.3 -11.2
H 1.326 -2.626 1.550 31.2 13.8 14.5
H 0.170 -3.743 0.764 29.0 66.1 27.3
H 1.361 -0.274 0.679 11.1 -4.3 7.0
H 0.033 -0.129 1.925 7.3 -2.5 -6.3
H -1.454 0.712 0.026 6.4 -9.3 1.6
H -0.567 0.754 -3.278 -24.0 6.9 55.0